## Geometry and vibrations of C[C@@H]1C[C@@H]2CCOC[C@@H]2C[C@@](COc2nn[nH]n2)(S(C)(=O)=O)C1, C14H24N4O4S (calculated, isolated molecules, Å, at the energy minimum)

Frequencies (harmonic, cm-1): 16, 40, 53, 59, 74, 97, 102, 125, 150, 182, 188, 202, 208, 216, 243, 262, 264, 288, 302, 316, 320, 343, 354, 360, 387, 419, 428, 446, 471, 495, 514, 521, 539, 588, 589, 605, 624, 703, 728, 768, 775, 783, 793, 837, 852, 878, 888, 900, 932, 948, 974, 976, 982, 996, 1019, 1026, 1031, 1036, 1045, 1068, 1080, 1089, 1098, 1110, 1124, 1147, 1155, 1167, 1169, 1182, 1185, 1197, 1231, 1232, 1252, 1263, 1274, 1288, 1298, 1309, 1322, 1330, 1336, 1347, 1350, 1354, 1358, 1374, 1379, 1384, 1393, 1396, 1409, 1411, 1416, 1423, 1425, 1437, 1456, 1471, 1483, 1487, 1496, 1498, 1506, 1509, 1509, 1511, 1513, 1520, 1598, 2984, 2993, 3005, 3012, 3014, 3016, 3024, 3035, 3037, 3051, 3062, 3070, 3072, 3078, 3082, 3084, 3087, 3101, 3109, 3118, 3135, 3170, 3201, 3660
Zero-point energy: 249.9 kcal/mol
Entropy at 298.15 K (vibrations below 60 cm^-1 counted as 60): 631.9 J/(mol K)
Rotational constants (GHz): 0.307, 0.188, 0.136

47
C[C@@H]1C[C@@H]2CCOC[C@@H]2C[C@@](COc2nn[nH]n2)(S(C)(=O)=O)C1
H -1.9483 0.1432 0.0655
C 0.7950 3.1889 -2.2223
C 2.1245 2.5110 -1.9305
C 1.6281 0.9103 1.6220
C 0.6536 -0.8396 -0.6252
N -4.2465 -1.0445 -0.1874
C -1.6376 -0.7970 0.5164
H -2.1306 -0.9055 1.4817
O 1.6944 -2.1798 2.0417
C 1.8048 1.9327 0.5002
C -0.1260 -0.8177 0.6959
H 0.9730 2.6428 0.5471
H 1.2135 2.3780 3.1615
H 1.6548 -1.2268 -0.4194
C 0.2448 -3.7006 0.5401
O -0.1766 2.2585 -2.6721
C -0.4244 1.2654 -1.6952
H 0.5197 -4.5474 1.1660
O -2.0294 -1.8794 -0.3420
C 0.2080 0.3377 1.6626
H -0.4970 1.1518 1.4642
S 0.3203 -2.3209 1.6428
H 2.9251 1.9915 2.9832
C 1.9653 1.3739 -0.9133
N -3.8434 -2.9516 -1.2897
C 0.8406 0.4602 -1.4199
H 2.8851 0.7793 -0.9151
N -5.3970 -1.4834 -0.6491
H 0.8995 3.9225 -3.0186
C -3.3309 -1.9494 -0.5897
H 2.8384 3.2528 -1.5653
H -0.7624 -3.8097 0.1550
H -5.8361 -3.1413 -1.7372
N -5.1220 -2.5953 -1.2865
H 2.3372 0.0922 1.4856
H 0.4173 3.7067 -1.3324
H 1.1685 0.1257 -2.4103
H 2.5150 2.1093 -2.8677
H 0.1634 -1.5631 -1.2783
H 1.8409 0.8455 3.7772
H 2.7056 2.5174 0.7079
C 1.9211 1.5687 2.9665
H -0.0182 -0.0022 2.6761
H -0.8036 1.7437 -0.7832
H -1.2108 0.6288 -2.1019
O -0.6881 -2.5084 2.6492
H 0.9711 -3.5746 -0.2561